Calculated isomers of C10H12FN (gas phase, 298.15 K, from a machine-learned potential, ±0.2 kcal/mol)

isomer: relative enthalpy (kcal/mol)
C/N=C(/C)Cc1ccc(F)cc1: 1.2
C/N=C(\C)Cc1ccc(F)cc1: 0.0